# Calculated vibrations (gas phase, harmonic)

## C#CN(c1ccncn1)c1c(N)sc(NC)c1[N+](=O)[O-], C11H10N6O2S

Harmonic vibrations (cm^-1): 28, 43, 44, 64, 77, 102, 107, 120, 127, 164, 176, 185, 190, 230, 263, 283, 320, 333, 369, 384, 401, 415, 431, 454, 480, 500, 511, 523, 556, 596, 598, 648, 674, 685, 704, 736, 772, 774, 783, 826, 840, 847, 976, 980, 1002, 1019, 1039, 1080, 1094, 1156, 1166, 1200, 1208, 1238, 1260, 1272, 1293, 1343, 1368, 1388, 1412, 1426, 1464, 1474, 1496, 1508, 1521, 1551, 1615, 1624, 1632, 1636, 1672, 2199, 3021, 3080, 3157, 3183, 3190, 3228, 3467, 3518, 3568, 3611
Zero-point energy: 560.5 kJ/mol
Entropy at 298.15 K (vibrations below 60 cm^-1 counted as 60): 592.9 J/(mol K)
Rotational constants (GHz): 0.511, 0.250, 0.209

## C#CN(c1ccns1)[Si](C)(C)C, C8H12N2SSi

Harmonic vibrations (cm^-1): 31, 50, 93, 110, 123, 124, 137, 179, 185, 198, 207, 233, 254, 307, 320, 428, 452, 491, 509, 537, 610, 640, 667, 685, 697, 703, 704, 759, 767, 778, 794, 810, 859, 873, 873, 892, 918, 1072, 1152, 1246, 1277, 1298, 1298, 1304, 1357, 1452, 1456, 1460, 1465, 1466, 1475, 1478, 1562, 2192, 3034, 3034, 3035, 3113, 3114, 3118, 3129, 3130, 3131, 3196, 3244, 3471
Zero-point energy: 477.1 kJ/mol
Entropy at 298.15 K (vibrations below 60 cm^-1 counted as 60): 507.2 J/(mol K)
Rotational constants (GHz): 1.167, 0.546, 0.422